## Bonds broken and formed, calculated (isolated molecules, 298.15 K, bond dissociation enthalpies in kJ/mol, ±2 kJ/mol)

C=CCC=CCO + O -> C=C(O)CC=CCO + [H][H]
Broken: C-H in C=CCC=CCO 452.3, O-H in O 496.4
Formed: C-O in C=C(O)CC=CCO 462.4, H-H in [H][H] 435.4
ΔH = 948.7 - 897.8 = 50.9 kJ/mol

C=CCC=CC(=O)CSC + BrBr -> CSCC(=O)Br + C=CCC=CBr
Broken: C-C in C=CCC=CC(=O)CSC 409.1, Br-Br in BrBr 192.5
Formed: C-Br in CSCC(=O)Br 287.1, C-Br in C=CCC=CBr 338.6
ΔH = 601.6 - 625.7 = -24.1 kJ/mol